**Enthalpies of homolysis of CC(C)CCCCCC(C)(C)C, calculated (isolated molecules, 298.15 K, machine-learned potential, ±2 kJ/mol)**

bond  radicals formed                                 enthalpy of homolysis (kJ/mol)
C-H   [CH2]C(C)(C)CCCCCC(C)C + hydrogen atom ([H])    426.9
C-H   [CH2]C(C)CCCCCC(C)(C)C + hydrogen atom ([H])    425.4
C-H   CC(C)CCCC[CH]C(C)(C)C + hydrogen atom ([H])     415.8
C-H   CC(C)[CH]CCCCC(C)(C)C + hydrogen atom ([H])     415.2
C-H   CC(C)CC[CH]CCC(C)(C)C + hydrogen atom ([H])     414.1
C-H   CC(C)C[CH]CCCC(C)(C)C + hydrogen atom ([H])     412.3
C-H   CC(C)CCC[CH]CC(C)(C)C + hydrogen atom ([H])     411.0
C-H   C[C](C)CCCCCC(C)(C)C + hydrogen atom ([H])      404.7
C-C   [CH2]CC(C)C + [CH2]CCC(C)(C)C                   371.5
C-C   [CH2]CCCC(C)C + [CH2]C(C)(C)C                   371.0
C-C   [CH2]C(C)C + [CH2]CCCC(C)(C)C                   370.9
C-C   [CH2]CCC(C)C + [CH2]CC(C)(C)C                   369.2
C-C   methyl radical ([CH3]) + C[CH]CCCCCC(C)(C)C     367.9
C-C   C[C](C)CCCCCC(C)C + methyl radical ([CH3])      365.4
C-C   isopropyl radical (C[CH]C) + [CH2]CCCCC(C)(C)C  364.5
C-C   [CH2]CCCCC(C)C + tert-butyl radical (C[C](C)C)  358.8